# Electron affinities of radicals (computed, gas phase, 298.15 K, machine-learned potential, ±2 kJ/mol)

| radical | anion | electron affinity (kJ/mol) |
| --- | --- | --- |
| [O]C(=O)CC1COOO1 | O=C([O-])CC1COOO1 | 388.3 |
| O=C(O)[CH]C1COOO1 | O=C(O)[CH-]C1COOO1 | 250.7 |